**Geometry and vibrations (calculated, isolated molecules, Å, at the energy minimum)**

**C#C[C@@]1(Cl)[C@@H]2C[C@H](CN)C[C@]2(NO)CN[C@@H]1Cl, C11H17Cl2N3O**

Vibrational wavenumbers, cm⁻¹: 31, 87, 94, 108, 117, 125, 150, 157, 180, 195, 226, 228, 265, 295, 312, 325, 330, 371, 388, 396, 401, 416, 464, 478, 493, 546, 583, 616, 640, 659, 663, 703, 735, 792, 824, 860, 873, 895, 899, 909, 932, 955, 985, 1022, 1029, 1047, 1055, 1072, 1089, 1118, 1123, 1150, 1173, 1191, 1216, 1219, 1258, 1267, 1276, 1284, 1295, 1306, 1340, 1343, 1359, 1365, 1382, 1397, 1398, 1401, 1416, 1489, 1495, 1496, 1503, 1512, 1517, 1664, 2172, 3012, 3012, 3026, 3042, 3049, 3065, 3074, 3112, 3123, 3127, 3142, 3460, 3475, 3498, 3578, 3584, 3840
Zero-point energy: 176.3 kcal/mol
Entropy at 298.15 K (vibrations below 60 cm^-1 counted as 60): 546.9 J/(mol K)
Rotational constants (GHz): 0.444, 0.354, 0.276

34
C#C[C@@]1(Cl)[C@@H]2C[C@H](CN)C[C@]2(NO)CN[C@@H]1Cl C11H17Cl2N3O
N 0.261 1.238 -1.938
C 1.715 0.075 -0.311
C -2.277 1.155 0.768
Cl -3.110 -1.426 0.330
N 2.247 -3.101 1.861
H -3.297 1.521 0.722
C -2.119 -0.027 -0.215
C 0.035 1.781 0.475
C 2.422 -1.762 1.313
H 2.307 0.078 -1.223
O 1.154 2.370 -2.017
C 1.460 -1.355 0.205
H 0.650 2.654 0.268
H -1.562 3.036 0.865
H -0.642 -1.016 -1.381
N -1.367 2.166 0.393
H -0.116 -0.908 1.622
C -0.658 -0.468 -0.436
H 2.353 -3.797 1.134
H -0.453 -2.343 0.659
H -3.613 1.084 -3.449
C -2.708 0.414 -1.481
H 3.449 -1.679 0.949
Cl -2.094 0.633 2.522
H 0.290 1.405 1.471
C 0.338 0.712 -0.574
H 1.720 2.132 -2.754
H 1.571 -2.057 -0.628
C -0.010 -1.351 0.630
H 2.264 0.658 0.432
H 1.312 -3.210 2.232
H -0.656 1.664 -2.052
H 2.326 -1.048 2.135
C -3.191 0.774 -2.525

**CSc1cc(N(C)C)ccn1, C8H12N2S**

Vibrational wavenumbers, cm⁻¹: 53, 69, 118, 143, 151, 161, 183, 203, 253, 275, 327, 413, 447, 452, 506, 548, 627, 720, 738, 744, 812, 837, 840, 980, 984, 985, 994, 1006, 1088, 1119, 1137, 1157, 1164, 1217, 1261, 1309, 1328, 1358, 1400, 1434, 1456, 1463, 1481, 1485, 1497, 1501, 1518, 1526, 1544, 1585, 1643, 2996, 3001, 3061, 3090, 3092, 3138, 3147, 3158, 3165, 3171, 3218, 3232
Zero-point energy: 119.7 kcal/mol
Entropy at 298.15 K (vibrations below 60 cm^-1 counted as 60): 449.0 J/(mol K)
Rotational constants (GHz): 2.188, 0.543, 0.440

23
CSc1cc(N(C)C)ccn1 C8H12N2S
S -0.402 -1.996 2.542
H 0.536 2.566 1.769
H -0.480 -1.747 -0.228
H -0.392 -1.011 -3.717
H 1.375 1.427 -2.781
H 0.395 2.461 -0.659
H -0.260 -2.123 4.872
C -0.261 -1.103 -2.643
C -0.158 -0.575 1.529
C -0.090 0.335 -0.701
H -1.106 -1.666 -2.251
H -0.868 -0.521 4.380
H 0.862 -0.884 4.254
N 0.117 0.585 2.117
C 0.295 1.289 -2.898
H 0.655 -1.673 -2.448
C 0.302 1.624 1.290
N -0.221 0.223 -2.064
C -0.138 -1.297 4.176
C 0.220 1.566 -0.085
C -0.265 -0.760 0.150
H -0.200 2.230 -2.669
H 0.086 1.050 -3.937

**CO[C@@](O)(CSC)c1cccs1, C8H12O2S2**

Vibrational wavenumbers, cm⁻¹: 40, 53, 87, 97, 105, 139, 162, 216, 216, 238, 287, 313, 355, 394, 452, 509, 548, 588, 611, 656, 714, 717, 724, 765, 783, 843, 861, 870, 924, 939, 981, 987, 1053, 1061, 1096, 1102, 1156, 1187, 1217, 1225, 1246, 1267, 1283, 1358, 1376, 1414, 1445, 1469, 1474, 1486, 1494, 1498, 1522, 1581, 3035, 3056, 3069, 3110, 3133, 3144, 3150, 3174, 3218, 3238, 3254, 3672
Zero-point energy: 119.3 kcal/mol
Entropy at 298.15 K (vibrations below 60 cm^-1 counted as 60): 481.8 J/(mol K)
Rotational constants (GHz): 1.403, 0.437, 0.426

24
CO[C@@](O)(CSC)c1cccs1 C8H12O2S2
H -1.942 -0.646 -1.008
C -0.210 -0.316 0.206
O -0.150 -1.563 0.828
S -2.863 -0.231 1.107
H 2.254 0.588 0.838
C -1.650 0.024 -0.201
H -0.919 -1.600 1.416
C -2.669 1.271 2.086
C 1.981 0.159 -3.030
H 1.570 -0.376 2.166
H -2.812 2.145 1.454
H -3.453 1.246 2.840
C 1.205 -1.496 -1.606
H -1.694 1.309 2.556
H -1.700 1.050 -0.564
C 1.960 -1.181 -2.771
C 1.493 0.562 1.619
H 1.641 1.399 2.295
H 2.475 0.673 -3.836
S 1.092 1.045 -1.865
H 2.466 -1.912 -3.381
O 0.190 0.726 1.071
H 1.058 -2.489 -1.213
C 0.675 -0.388 -1.009

**O=[N+]([O-])C1=CCC[C@@H]1[SiH3], C5H9NO2Si**

Vibrational wavenumbers, cm⁻¹: 57, 97, 118, 134, 204, 243, 255, 417, 439, 510, 570, 641, 660, 736, 776, 798, 846, 883, 910, 932, 938, 960, 966, 978, 1039, 1045, 1119, 1147, 1231, 1238, 1250, 1306, 1333, 1363, 1396, 1487, 1509, 1578, 1680, 2240, 2252, 2280, 3036, 3055, 3081, 3096, 3108, 3238
Zero-point energy: 84.6 kcal/mol
Entropy at 298.15 K (vibrations below 60 cm^-1 counted as 60): 400.2 J/(mol K)
Rotational constants (GHz): 1.872, 1.251, 0.858

18
O=[N+]([O-])C1=CCC[C@@H]1[SiH3] C5H9NO2Si
H -1.502 1.079 -1.440
C -0.162 0.363 0.961
H -1.693 -0.798 1.901
H -0.580 -0.186 -2.241
H 3.004 -0.106 0.099
O 1.471 1.586 1.974
C 0.356 0.658 -0.412
H 1.518 -1.778 -0.796
H 2.311 -0.007 -2.214
H -2.696 -0.778 -0.559
O 0.010 0.597 3.242
C -0.860 0.215 -1.268
H 0.586 1.716 -0.534
H -1.298 -1.837 -0.617
C -1.225 -0.442 0.997
N 0.483 0.881 2.151
C -1.619 -0.814 -0.404
Si 1.896 -0.349 -0.839

**C=C[C@@H](Cl)C=O, C4H5ClO**

Vibrational wavenumbers, cm⁻¹: 66, 94, 242, 291, 326, 435, 529, 638, 818, 905, 959, 1010, 1026, 1078, 1094, 1233, 1286, 1320, 1397, 1447, 1691, 1784, 2967, 3111, 3158, 3169, 3260
Zero-point energy: 50.5 kcal/mol
Entropy at 298.15 K (vibrations below 60 cm^-1 counted as 60): 345.2 J/(mol K)
Rotational constants (GHz): 3.596, 2.394, 1.540

11
C=C[C@@H](Cl)C=O C4H5ClO
H -1.812 -1.001 0.890
C 0.054 0.825 -0.118
H -0.031 1.539 -0.934
H 1.667 0.415 1.353
C 1.508 0.775 0.323
Cl -0.903 1.450 1.244
H 0.185 -0.891 -1.437
H -1.467 -2.311 -0.373
O 2.415 1.072 -0.408
C -1.259 -1.328 0.023
C -0.358 -0.546 -0.564